## Geometry (computed, gas phase, Å, at the energy minimum)

18
C6H8FN3
C 0.2558 -0.0178 0.6325
H -0.8290 -1.0694 2.0083
C -0.3392 1.2855 1.0170
H 1.3736 0.6101 -1.0749
N -2.7511 -1.0621 -1.5818
N -0.8437 2.2859 1.3055
H -0.3076 0.4965 -2.7965
H -1.4078 -1.2225 0.4934
C 1.5872 -0.1875 1.3619
F 2.4284 0.8683 1.0824
H 1.4273 -0.2224 2.4391
C -0.6356 0.4706 -1.7585
C -1.8279 -0.3736 -1.6833
C 0.5141 -0.0292 -0.8801
N -0.5574 -1.1541 1.0373
H 0.7790 -1.0523 -1.1475
H 2.0520 -1.1114 1.0236
H -0.9180 1.4855 -1.4783
SMILES: N#CCC[C@](N)(C#N)CF

40
C12H23NO3S
O 2.9253 -2.0341 -0.9992
H 1.3053 2.5507 0.7611
H -1.2823 -2.5896 -3.5399
H 0.1640 4.0181 2.3993
H -0.2420 0.3094 2.1139
C -1.9584 1.8771 0.6944
H -2.2612 -0.3056 -0.9346
H -2.4486 1.4126 1.5572
H -0.7003 2.6410 3.0597
H -1.8955 -0.8799 0.6755
S 1.9506 -2.6941 -0.1843
H 2.0446 -0.3673 1.5152
H -1.5474 0.1336 -2.9165
H 2.5108 -3.9987 1.5231
H -0.4450 -0.4774 -4.1409
C 1.3070 -0.1985 0.7279
H 1.5828 1.9606 2.3923
C -0.2702 3.0513 2.1409
H -2.1625 3.8738 1.4957
H -0.9654 3.7218 0.2217
C -1.4499 -0.4231 -0.2150
C -0.9173 -0.7135 -3.1834
H 1.8369 0.2466 -0.1165
H 0.8413 -1.7165 -2.5074
C 0.1599 -0.9470 -2.1380
H -2.7267 2.0090 -0.0709
O -1.8035 -1.8147 -3.3196
H 3.6738 -2.8330 1.2015
H 0.7572 -0.0364 -2.0549
C -1.3768 3.2252 1.1059
N 2.6871 -3.0421 1.2514
H 0.2366 -2.0081 1.1741
H -0.8593 -2.3571 -0.9079
C 0.8120 2.1051 1.6318
C 0.6929 -1.5284 0.3034
H -0.4217 1.3988 -0.7057
C 0.2259 0.7575 1.2256
C -0.3934 -1.3807 -0.7756
O 1.2906 -3.8797 -0.6401
C -0.8772 0.9333 0.1789
SMILES: NS(=O)(=O)[C@H]1C[C@H]2CCCC[C@@H]2C[C@H]1CCO

40
C12H23NO3S
H -0.4947 -1.8675 2.6522
C -0.7121 2.3820 -1.6570
H 0.4496 -3.9935 0.6766
C 0.7172 0.1501 1.2568
H -1.2775 1.6196 0.2442
C 0.7924 1.1682 0.1178
H 0.0173 0.5146 2.0150
H 2.6150 2.3943 2.5688
C -1.1041 -1.0881 0.0547
H -0.4536 3.3666 -1.2670
H -0.8836 -2.7953 -1.2253
H 1.5395 0.8707 -0.6200
H -1.7695 2.4321 -1.9329
S 1.3774 2.7327 0.7474
N 2.7458 2.3303 1.5697
O 0.4076 3.2277 1.6751
H 1.1750 -2.3234 2.3495
H -2.5546 -2.3438 -0.9260
H -1.9956 0.0424 -1.5505
C 0.2485 -1.2099 0.7520
C 0.1921 -2.2331 1.8810
O 1.4699 1.9967 -2.7383
H -0.1396 2.9400 -3.6393
C -1.6352 -3.4718 0.6761
H 3.5240 2.8839 1.2420
H -1.9474 -4.4428 0.2892
H -0.3519 -4.2972 2.2080
C -1.5762 -2.4465 -0.4513
H -2.3921 -3.1615 1.4028
H 1.7497 2.7175 -2.1625
H 0.9721 -1.5653 0.0049
C 0.0725 2.1282 -2.9366
O 1.8199 3.5542 -0.3467
C -0.5878 1.3238 -0.5535
C -1.0235 -0.0539 -1.0587
H -1.8276 -0.7327 0.8021
H -0.3171 -0.4061 -1.8174
H -0.2504 1.2012 -3.4095
H 1.6950 0.0466 1.7276
C -0.2866 -3.5910 1.3791
SMILES: NS(=O)(=O)[C@H]1C[C@H]2CCCC[C@@H]2C[C@@H]1CCO

10
C2H4N2O2
C 0.0943 -0.7175 -0.3358
C -0.4896 -0.4228 1.0046
H -0.9290 1.1288 2.2383
N 0.5035 0.2449 -1.0625
H 1.2813 0.5993 -2.7108
H -0.2024 1.5856 0.7186
H 0.1483 -1.7560 -0.6412
O -0.8813 -1.3343 1.7088
O 1.0155 -0.2104 -2.2682
N -0.5406 0.8826 1.3480
SMILES: NC(=O)/C=N/O

26
C9H13NO3
H 0.3562 1.8974 -1.5698
C -1.7082 1.7838 -1.2400
H 1.2121 -1.2563 0.3309
O 1.8694 1.3892 2.7549
C -2.0692 -0.2208 2.2747
C 0.8613 -0.2300 0.2165
H -2.5574 1.1805 -0.9450
H -2.8444 -0.8916 2.6139
H -0.5700 -1.6979 2.1822
H 2.0404 -1.1783 -3.5344
O 0.9437 -2.1481 -1.9912
H -0.1002 1.2668 1.4555
C -0.4796 1.2701 -1.2738
C 0.3367 -0.8709 -2.1695
H 1.7224 0.4051 -0.0036
H -2.3328 0.8192 2.1336
C 0.2461 0.2395 1.5334
N 1.3758 0.2947 2.5338
C -0.1479 -0.1525 -0.9278
C 1.7469 -1.0758 -2.4982
H -1.0685 -0.6539 -0.6150
H -0.3660 -0.8359 -2.9959
H -1.8960 2.8137 -1.5057
H 2.5163 -0.7297 -1.8205
O 1.7474 -0.7600 3.0226
C -0.8346 -0.6584 2.0383
SMILES: C=C[C@H](C[C@@H](C=C)[N+](=O)[O-])[C@H]1CO1

26
C9H13NO3
C 0.5292 -0.0494 -0.6721
H -0.9539 -3.4262 -1.7564
H -1.6706 0.0915 2.4008
H 1.1439 -1.0417 1.9717
C -0.7996 -0.5315 2.5559
H -0.3961 -0.7926 -3.2407
H -1.0168 -1.5297 -0.3062
C 0.4357 0.6196 0.7039
H 0.6445 3.1509 1.8651
H 1.3514 -0.7689 -0.6785
C 1.6079 2.7686 1.5520
O 1.7704 2.6372 0.1336
C -0.7323 -2.7675 -2.5854
N -1.8748 0.1774 -1.1027
O -2.7859 0.0143 -0.3057
H 2.4716 3.1593 2.0733
C -0.6112 -1.4539 -2.4109
C 1.6716 1.4541 0.9233
O -1.8029 1.0843 -1.9161
C 0.2912 -0.3891 1.8053
H 2.6024 0.8973 0.9970
C -0.7295 -0.8098 -1.0679
H -0.6094 -3.2158 -3.5600
H 0.7402 0.7068 -1.4289
H -0.4247 1.2945 0.7163
H -0.8525 -1.2798 3.3334
SMILES: C=C[C@@H](C[C@@H](C=C)[C@@H]1CO1)[N+](=O)[O-]